**Computed enthalpies of isomers (isolated molecules, 298.15 K)**

C6H12BNO3S (±0.01 eV):

isomer: ΔH relative to the lowest isomer listed (eV)
OB(O)[C@H]1CNC[C@H]2COS[C@H]21: 0.000
OB(O)[C@H]1CNC[C@@H]2COS[C@H]21: 0.010
OB(O)[C@H]1CNC[C@H]2COS[C@@H]21: 0.065
OB(O)[C@H]1CNC[C@@H]2COS[C@@H]21: 0.268

C12H12O (±0.01 eV):

CC#C/C=C(\O)Cc1ccccc1: 0.000
CC#C/C=C(/O)Cc1ccccc1: 0.140

C8H13BF5NO3S (±0.013 eV):

CS[C@]1(C(F)(F)F)CN[C@H](C(F)F)[C@@H](O)[C@@H]1B(O)O: 0.000
CS[C@]1(C(F)(F)F)CN[C@@H](C(F)F)[C@H](O)[C@H]1B(O)O: 0.022
CS[C@]1(C(F)(F)F)CN[C@H](C(F)F)[C@@H](O)[C@H]1B(O)O: 0.134
CS[C@]1(C(F)(F)F)CN[C@H](C(F)F)[C@H](O)[C@H]1B(O)O: 0.223

C6H14Si (±0.014 eV):

[SiH3]C1CCCCC1: 0.000
CCC[SiH2]C1CC1: 0.747
[SiH3]CCC1CCC1: 0.972

C7H13NO3 (±0.009 eV):

CC/C=N/OC(=O)CCOC: 0.000
CC/C=N\OC(=O)CCOC: 0.030

C12H14N2O (±0.011 eV):

C=C/C=C(\C(=O)N(C)C)c1ccncc1: 0.000
C=C/C=C(/C(=O)N(C)C)c1ccncc1: 0.074

C13H14ClN3O2 (±0.04 eV):

CNc1n[nH]cc1C(=O)c1cc2c(o1)CC[C@H](Cl)C2: 0.000
COC(=O)CC(C)(C)c1nncc2cc(Cl)cnc12: 0.126
COc1cnnc(CO)c1Cc1ccc(Cl)c(N)c1: 0.738
C#Cc1ccc(/C=N/[C@]2(Cl)COCO[C@@H]2CN)nc1: 2.332

C10H18OS (±0.01 eV):

C[S@](=O)C1=CCC[C@H]1C(C)(C)C: 0.000
C[S@](=O)C1=CCC[C@@H]1C(C)(C)C: 0.064